A distorted molecule: calculated positions (Å) and forces (eV/Å, ±0.009); atoms in the order of the SMILES, hydrogens last

N#Cc1ccc([C@@H](CCl)c2ccccc2)cc1:

Energy above the relaxed shape: 7.101 eV

atom x y z Fx Fy Fz
N1 0.692 3.278 -5.049 -1.651 -1.979 6.581
C2 0.432 2.907 -3.892 1.918 1.477 -5.383
C3 0.304 2.310 -2.525 -1.224 1.630 -3.903
C4 1.420 2.281 -1.724 -6.190 -3.606 3.136
C5 0.973 1.566 -0.470 6.411 3.815 -3.078
C6 -0.263 1.186 -0.271 1.373 -3.056 7.307
C7 -0.436 0.408 1.147 2.206 3.425 -0.628
C8 -1.854 0.348 1.650 1.363 -0.760 3.464
Cl9 -2.546 1.932 1.989 -0.115 0.265 -0.394
C10 0.234 -0.975 0.907 3.066 10.884 15.899
C11 0.884 -1.396 2.220 -0.787 -1.404 -1.884
C12 1.225 -2.803 2.277 2.654 11.852 12.929
C13 1.182 -3.479 1.295 -1.879 -10.779 -11.241
C14 0.379 -3.098 0.248 -0.306 -1.312 -5.269
C15 -0.120 -1.758 0.084 -1.629 -11.389 -8.929
C16 -1.221 1.208 -1.138 -2.227 0.433 -1.810
C17 -1.043 1.823 -2.283 3.679 1.850 -1.450
H18 2.353 2.534 -2.016 2.659 0.886 -0.525
H19 1.845 1.552 0.177 -0.767 -0.678 0.881
H20 0.072 1.161 1.940 -0.330 -2.145 -1.775
H21 -1.961 -0.207 2.681 0.509 0.746 -2.194
H22 -2.330 -0.178 0.921 -2.443 -1.249 -1.738
H23 1.055 -0.717 3.105 -0.344 -0.728 -1.417
H24 1.845 -3.025 3.150 -0.513 -0.480 -0.014
H25 1.509 -4.557 1.304 -0.069 1.280 -0.172
H26 0.314 -3.824 -0.745 -0.025 1.826 2.853
H27 -0.539 -1.538 -0.855 -0.980 0.390 -0.825
H28 -2.132 0.870 -0.899 -3.309 -1.270 0.870
H29 -1.804 2.079 -2.941 -1.049 0.077 -1.295

Bond to hydrogen, length, relaxed length, force on H away from its neighbour:
C4–H18 1.010 1.080 2.830
C5–H19 1.086 1.083 -0.082
C7–H20 1.206 1.092 -2.646
C8–H21 1.176 1.086 -2.322
C8–H22 1.017 1.087 3.035
C11–H23 1.128 1.083 -1.601
C12–H24 1.094 1.081 -0.205
C13–H25 1.127 1.080 -1.246
C14–H26 1.232 1.082 -3.375
C15–H27 1.052 1.083 1.209
C16–H28 1.001 1.080 3.649
C17–H29 1.038 1.080 1.609